Computed reaction thermochemistry (isolated molecules, 298.15 K, ±3 kJ/mol)

reaction	type	heat of reaction (kJ/mol)
CC(=O)NC(C)(N)C#N + C = CC + CC(=O)NC(N)C#N	exchange of groups with methane	23
CC(=O)NC(C)(N)C#N + ClCl = CC(=O)NC(N)(C#N)CCl + Cl	chlorination of a saturated carbon	-112
CC(=O)NC(C)(N)C#N + O = CC(=O)NC(C)(N)C(N)=O	addition of water to the C≡N bond	-114
CC(=O)NC(C)(N)C#N + ClCl = CC(N)(C#N)NC(=O)CCl + Cl	chlorination of a saturated carbon	-112
CC(=O)NC(N)(C#N)CCCO + ClCl = CC(=O)NC(N)(C#N)C(Cl)CCO + Cl	chlorination of a saturated carbon	-114
CC(=O)NC(N)(C#N)CCCO + C = CCC(N)(C#N)NC(C)=O + CCO	exchange of groups with methane	19
CC(=O)NC(N)(C#N)CCCO + O = CC(=O)O + N#CC(N)(N)CCCO	hydrolysis of the C(=O)-N bond	17
CC(=O)NC(N)(C#N)CCCO = C=CCC(N)(C#N)NC(C)=O + O	loss of water	39
CC(=O)NCC(N)(C#N)N(C)C + C = CC#N + CC(=O)NCC(N)N(C)C	exchange of groups with methane	5
CC(=O)NCC(N)(C#N)N(C)C + O = CC(=O)O + CN(C)C(N)(C#N)CN	hydrolysis of the C(=O)-N bond	22
CC(=O)NCC(N)(C#N)N(C)C + O = CC(=O)NCC(N)(C(N)=O)N(C)C	addition of water to the C≡N bond	-96
CC(=O)NCC(N)(C#N)N(C)C + C = CN(C)C(C)(N)C#N + CNC(C)=O	exchange of groups with methane	23
CC(=O)OC(N)(C#N)CP(C)C + C = CC(=O)OC(N)C#N + CCP(C)C	exchange of groups with methane	31
CC(=O)OC(N)(C#N)CP(C)C + ClCl = CP(C)CC(N)(C#N)OC(=O)CCl + Cl	chlorination of a saturated carbon	-93
CC(=O)OC(N)(C#N)CP(C)C + O = CC(=O)O + CP(C)CC(N)(O)C#N	hydrolysis of the C(=O)-O bond	-3
CC(=O)OC(N)(C#N)CP(C)C + O = CC(=O)OC(N)(CP(C)C)C(N)=O	addition of water to the C≡N bond	-111
CC(=O)OCC(N)C#N + C = CCOC(C)=O + N#CCN	exchange of groups with methane	16
CC(=O)OCC(N)C#N + ClCl = CC(=O)OCC(N)(Cl)C#N + Cl	chlorination of a saturated carbon	-117
CC(=O)OCC(N)C#N + O = CC(=O)OCC(N)C(N)=O	addition of water to the C≡N bond	-91
CC(=O)OCC(N)C#N + O = CC(=O)O + N#CC(N)CO	hydrolysis of the C(=O)-O bond	7
CC(C)(C)C(C)(N)C#N + ClCl = CC(C)(C)C(N)(C#N)CCl + Cl	chlorination of a saturated carbon	-111
CC(C)(C)C(C)(N)C#N + ClCl = CC(N)(C#N)C(C)(C)CCl + Cl	chlorination of a saturated carbon	-114
CC(C)(C)C(C)(N)C#N + O = CC(C)(C)C(C)(N)C(N)=O	addition of water to the C≡N bond	-72
CC(C)(C)C(C)(N)C#N + C = CC + CC(C)C(C)(N)C#N	exchange of groups with methane	16
CC(C)(C)C(N)(C#N)CC(=O)O = CC(C)(C)C(C)(N)C#N + O=C=O	loss of carbon dioxide	-40
CC(C)(C)C(N)(C#N)CC(=O)O + ClCl = CC(C)(C)C(N)(C#N)C(Cl)C(=O)O + Cl	chlorination of a saturated carbon	-101
CC(C)(C)C(N)(C#N)CC(=O)O + ClCl = CC(C)(CCl)C(N)(C#N)CC(=O)O + Cl	chlorination of a saturated carbon	-119
CC(C)(C)C(N)(C#N)CC(=O)O + C = CCC(N)(C#N)C(C)(C)C + O=CO	exchange of groups with methane	31
CC(C)(C)C(N)(C#N)Cc1ccc(C#N)cc1 + C = CC(C)C + CC(N)(C#N)Cc1ccc(C#N)cc1	exchange of groups with methane	11
CC(C)(C)C(N)(C#N)Cc1ccc(C#N)cc1 + C = C#N + CC(C)(C)C(C)(N)Cc1ccc(C#N)cc1	exchange of groups with methane	46
CC(C)(C)C(N)(C#N)Cc1ccc(C#N)cc1 + O[N+](=O)[O-] = CC(C)(C)C(N)(C#N)Cc1ccc(C#N)cc1[N+](=O)[O-] + O	nitration of the aromatic ring with nitric acid	-101
CC(C)(C)C(N)(C#N)Cc1ccc(C#N)cc1 + ClCl = CC(C)(C)C(N)(C#N)C(Cl)c1ccc(C#N)cc1 + Cl	chlorination of a saturated carbon	-103
CC(C)(C)CC(N)(N)C#N + C = CC(C)(C)C + CC(N)(N)C#N	exchange of groups with methane	-6
CC(C)(C)CC(N)(N)C#N + O = CC(C)(C)CC(N)(N)C(N)=O	addition of water to the C≡N bond	-93
CC(C)(C)CC(N)(N)C#N + ClCl = CC(C)(C)C(Cl)C(N)(N)C#N + Cl	chlorination of a saturated carbon	-114
CC(C)(C)CC(N)(N)C#N + ClCl = CC(C)(CCl)CC(N)(N)C#N + Cl	chlorination of a saturated carbon	-127
CC(C)(C)CC(N)C#N + ClCl = CC(C)(C)C(Cl)C(N)C#N + Cl	chlorination of a saturated carbon	-123
CC(C)(C)CC(N)C#N + O = CC(C)(C)CC(N)C(N)=O	addition of water to the C≡N bond	-83
CC(C)(C)CC(N)C#N + C = CC#N + CC(C)(C)CCN	exchange of groups with methane	10
CC(C)(C)CC(N)C#N + C = CC(C)(C)C + CC(N)C#N	exchange of groups with methane	2
CC(C)C(C)(N)C#N + ClCl = CC(CCl)C(C)(N)C#N + Cl	chlorination of a saturated carbon	-112
CC(C)C(C)(N)C#N + O = CC(C)C(C)(N)C(N)=O	addition of water to the C≡N bond	-81
CC(C)C(C)(N)C#N + ClCl = CC(C)C(N)(C#N)CCl + Cl	chlorination of a saturated carbon	-107
CC(C)C(C)(N)C#N + C = CC#N + CC(C)C(C)N	exchange of groups with methane	17
CC(C)C(N)(C#N)CCF + O = CC(C)C(N)(CCF)C(N)=O	addition of water to the C≡N bond	-88
CC(C)C(N)(C#N)CCF + C = CC(N)(C#N)CCF + CCC	exchange of groups with methane	10
CC(C)C(N)(C#N)CCF + C = CC + CCC(N)(C#N)CCF	exchange of groups with methane	13
CC(C)C(N)(C#N)CCF + ClCl = CC(C)(Cl)C(N)(C#N)CCF + Cl	chlorination of a saturated carbon	-128